Conformers, calculated (gas phase, atoms numbered as in the SMILES, hydrogens last, machine-learned potential, ±0.4 kJ/mol)

CCNC(=O)NCNC(C)=O

conformer,shape,ΔE (kJ/mol)
1,C1-C2-N3-C4 77°; C2-N3-C4-O5 10°; N3-C4-N6-C7 -169°; C4-N6-C7-N8 66°; N6-C7-N8-C9 68°,0.00
2,C1-C2-N3-C4 -172°; C2-N3-C4-O5 11°; N3-C4-N6-C7 -168°; C4-N6-C7-N8 66°; N6-C7-N8-C9 67°,2.15
3,C1-C2-N3-C4 69°; C2-N3-C4-O5 -163°; N3-C4-N6-C7 166°; C4-N6-C7-N8 -66°; N6-C7-N8-C9 -65°,5.69
4,C1-C2-N3-C4 -170°; C2-N3-C4-O5 8°; N3-C4-N6-C7 -17°; C4-N6-C7-N8 104°; N6-C7-N8-C9 -89°; hydrogen bond N3-H···O11 1.92 Å,7.95

N#C[C@@](N)(S)CC(N)=O

conformer,shape,ΔE (kJ/mol)
1,C2-C3-N4-H10 62°; C2-C3-S5-H12 -178°; C2-C3-C6-C7 -176°; C3-C6-C7-N8 162°; C6-C7-N8-H15 178°; hydrogen bond N4-H···O9 2.14 Å,0.00
2,C2-C3-N4-H10 55°; C2-C3-S5-H12 -172°; C2-C3-C6-C7 59°; C3-C6-C7-N8 -143°; C6-C7-N8-H15 178°; hydrogen bond N4-H···O9 2.06 Å,3.25
3,C2-C3-N4-H10 65°; C2-C3-S5-H12 41°; C2-C3-C6-C7 -174°; C3-C6-C7-N8 140°; C6-C7-N8-H15 -12°; hydrogen bond N4-H···O9 2.04 Å,4.51
4,C2-C3-N4-H10 -179°; C2-C3-S5-H12 -2°; C2-C3-C6-C7 -172°; C3-C6-C7-N8 158°; C6-C7-N8-H15 -180°; hydrogen bond N4-H···O9 2.12 Å,5.74
5,C2-C3-N4-H10 -58°; C2-C3-S5-H12 -44°; C2-C3-C6-C7 63°; C3-C6-C7-N8 -167°; C6-C7-N8-H15 6°; hydrogen bond N4-H···O9 2.11 Å,8.46

C=C(c1cnc2snc(NO)c2c1C(F)F)[Si](C)(C)C

conformer,shape,ΔE (kJ/mol)
1,C1-C2-C3-C4 97°; N8-C9-N10-O11 12°; C9-N10-O11-H25 -3°; C12-C13-C14-F15 53°; C1-C2-Si17-C18 1°; hydrogen bond O11-H···N8 1.94 Å,0.00
2,C1-C2-C3-C4 -101°; N8-C9-N10-O11 -12°; C9-N10-O11-H25 3°; C12-C13-C14-F15 67°; C1-C2-Si17-C18 4°; hydrogen bond O11-H···N8 1.94 Å,0.05
3,C1-C2-C3-C4 95°; N8-C9-N10-O11 12°; C9-N10-O11-H25 -3°; C12-C13-C14-F15 53°; C1-C2-Si17-C18 117°; hydrogen bond O11-H···N8 1.94 Å,0.06
4,C1-C2-C3-C4 -111°; N8-C9-N10-O11 107°; C9-N10-O11-H25 122°; C12-C13-C14-F15 -140°; C1-C2-Si17-C18 -9°,7.18
5,C1-C2-C3-C4 91°; N8-C9-N10-O11 99°; C9-N10-O11-H25 113°; C12-C13-C14-F15 63°; C1-C2-Si17-C18 4°,10.02

C#CS[C@@H]1CNCO[C@@H]1C(N)=O

conformer,shape,ΔE (kJ/mol)
1,C2-S3-C4-C5 -73°; O8-C9-C10-N11 -1°; C9-C10-N11-H21 -178°; S3 on C4 axial; C10 on C9 equatorial,0.00
2,C2-S3-C4-C5 53°; O8-C9-C10-N11 0°; C9-C10-N11-H21 -175°; S3 on C4 axial; C10 on C9 equatorial,4.83
3,C2-S3-C4-C5 -90°; O8-C9-C10-N11 35°; C9-C10-N11-H21 179°; S3 on C4 equatorial; C10 on C9 axial,13.43
4,C2-S3-C4-C5 -146°; O8-C9-C10-N11 -9°; C9-C10-N11-H21 -8°; S3 on C4 axial; C10 on C9 equatorial,20.70

C=C[C@@H](N/C=C/CC#N)c1ccccc1

conformer,shape,ΔE (kJ/mol)
1,C1-C2-C3-N4 -6°; C2-C3-N4-C5 -84°; C3-N4-C5-C6 18°; C5-C6-C7-C8 118°; C2-C3-C10-C11 130°,0.00
2,C1-C2-C3-N4 131°; C2-C3-N4-C5 -80°; C3-N4-C5-C6 15°; C5-C6-C7-C8 121°; C2-C3-C10-C11 110°,3.49
3,C1-C2-C3-N4 117°; C2-C3-N4-C5 -177°; C3-N4-C5-C6 145°; C5-C6-C7-C8 121°; C2-C3-C10-C11 -77°,4.38
4,C1-C2-C3-N4 12°; C2-C3-N4-C5 -173°; C3-N4-C5-C6 12°; C5-C6-C7-C8 121°; C2-C3-C10-C11 103°,5.38

C=C[C@@H](N/C=C\CC#N)c1ccccc1

conformer,shape,ΔE (kJ/mol)
1,C1-C2-C3-N4 -8°; C2-C3-N4-C5 -67°; C3-N4-C5-C6 164°; C5-C6-C7-C8 -55°; C2-C3-C10-C11 -52°,0.00
2,C1-C2-C3-N4 114°; C2-C3-N4-C5 -178°; C3-N4-C5-C6 158°; C5-C6-C7-C8 -54°; C2-C3-C10-C11 103°,1.20
3,C1-C2-C3-N4 116°; C2-C3-N4-C5 -177°; C3-N4-C5-C6 161°; C5-C6-C7-C8 -55°; C2-C3-C10-C11 97°,1.23
4,C1-C2-C3-N4 121°; C2-C3-N4-C5 177°; C3-N4-C5-C6 -160°; C5-C6-C7-C8 51°; C2-C3-C10-C11 -79°,2.18
5,C1-C2-C3-N4 123°; C2-C3-N4-C5 -61°; C3-N4-C5-C6 -159°; C5-C6-C7-C8 57°; C2-C3-C10-C11 -76°,2.24